Calculated interaction energies of C=C(C)[C@@H](C)O and C1CCOC1, H···O (isolated molecules, molecules kept rigid in the shapes that they have in contact, zero with the same shapes far apart, ±0.1 kcal/mol):

| distance (Å) | interaction energy (kcal/mol) |
| --- | --- |
| 1.41 | -1.6 |
| 1.61 | -6.9 |
| 1.81 | -8.0 |
| 2.01 | -7.4 |
| 2.21 | -6.3 |
| 2.51 | -4.7 |
| 2.81 | -3.3 |
| 3.31 | -1.9 |
| 3.81 | -1.1 |
| 4.81 | -0.5 |
| 5.81 | -0.2 |
| 7.81 | -0.1 |